Computed isomers (gas phase, 298.15 K):

C11H11NO4 (±0.7 kcal/mol):

isomer: relative enthalpy (kcal/mol)
Nc1ccc(/C=C/C(=O)OCC(=O)O)cc1: 0.0
Nc1ccc(COC(=O)/C=C/C(=O)O)cc1: 2.9
O=C(O)C/C=C\C(=O)OCc1ccncc1: 10.2
NC(=O)COC(=O)/C=C/Oc1ccccc1: 13.8
CC(=O)O/C=C/C(=O)OCc1ccncc1: 17.1
O=C(O)C/C=C/Cc1ccc([N+](=O)[O-])cc1: 69.3
CC(=O)C/C(O)=C/c1ccc([N+](=O)[O-])cc1: 76.8
O=C(/C=C/[N+](=O)[O-])OCCc1ccccc1: 82.4
CC(=O)/C=C\[C@@H](O)c1ccc([N+](=O)[O-])cc1: 86.5
O=C(/C=C/CO)Cc1ccc([N+](=O)[O-])cc1: 90.0
O=[N+]([O-])c1ccc(C/C(O)=C/[C@@H]2CO2)cc1: 107.1
O=[N+]([O-])c1ccc([C@@H](O)/C=C/[C@H]2CO2)cc1: 116.4

C6H11NOS (±0.19 kcal/mol):

C[S@@](=O)C1=CCC[C@@H]1N: 0.0
C[S@@](=O)C1=CCC[C@H]1N: 0.2